**Computed bond strengths (gas phase, 298.15 K, ±0.02 eV)**

CC(C)C1CCCC(S)C1:

| bond | radicals formed | bond dissociation enthalpy (eV) |
| --- | --- | --- |
| C-H | [CH2]C(C)C1CCCC(S)C1 + hydrogen atom ([H]) | 4.388 |
| C-H | CC(C)C1[CH]CCC(S)C1 + hydrogen atom ([H]) | 4.297 |
| C-H | CC(C)C1CC[CH]C(S)C1 + hydrogen atom ([H]) | 4.283 |
| C-H | CC(C)C1C[CH]CC(S)C1 + hydrogen atom ([H]) | 4.280 |
| C-H | CC(C)C1[CH]C(S)CCC1 + hydrogen atom ([H]) | 4.273 |
| C-H | CC(C)[C]1CCCC(S)C1 + hydrogen atom ([H]) | 4.197 |
| C-H | C[C](C)C1CCCC(S)C1 + hydrogen atom ([H]) | 4.174 |
| C-H | CC(C)C1CCC[C](S)C1 + hydrogen atom ([H]) | 4.035 |
| S-H | CC(C)C1CCCC([S])C1 + hydrogen atom ([H]) | 3.801 |
| C-C | methyl radical ([CH3]) + C[CH]C1CCCC(S)C1 | 3.768 |
| C-C | isopropyl radical (C[CH]C) + SC1C[CH]CCC1 | 3.705 |
| C-S | CC(C)C1C[CH]CCC1 + sulfanyl radical ([SH]) | 3.252 |

CCc1cc(C(=O)OC)on1:

| bond | radicals formed | bond dissociation enthalpy (eV) |
| --- | --- | --- |
| C-H | CCc1[c]c(C(=O)OC)on1 + hydrogen atom ([H]) | 5.286 |
| C-C | CCc1c[c]on1 + CO[C]=O | 4.761 |
| C-C | ethyl radical ([CH2]C) + COC(=O)c1c[c]no1 | 4.751 |
| C-H | [CH2]Cc1cc(C(=O)OC)on1 + hydrogen atom ([H]) | 4.420 |
| C-O | CCc1cc([C]=O)on1 + methoxy radical (C[O]) | 4.385 |
| C-H | [CH2]OC(=O)c1cc(CC)no1 + hydrogen atom ([H]) | 4.319 |
| C-H | C[CH]c1cc(C(=O)OC)on1 + hydrogen atom ([H]) | 3.928 |
| C-O | CCc1cc(C([O])=O)on1 + methyl radical ([CH3]) | 3.900 |
| C-C | methyl radical ([CH3]) + [CH2]c1cc(C(=O)OC)on1 | 3.529 |